# Bond strengths (computed, gas phase, 298.15 K, ±2 kJ/mol)

## N#Cc1nccc(-c2ccccc2)n1

bond: radicals formed | bond dissociation enthalpy (kJ/mol)
C-C: [C]#N + [c]1nccc(-c2ccccc2)n1 | 522
C-C: N#Cc1n[c]ccn1 + phenyl radical ([c]1ccccc1) | 485
C-H: N#Cc1nc[c]c(-c2ccccc2)n1 + hydrogen atom ([H]) | 474
C-H: N#Cc1nccc(-c2cc[c]cc2)n1 + hydrogen atom ([H]) | 473
C-H: N#Cc1nccc(-c2c[c]ccc2)n1 + hydrogen atom ([H]) | 473
C-H: N#Cc1nccc(-c2[c]cccc2)n1 + hydrogen atom ([H]) | 466
C-H: N#Cc1n[c]cc(-c2ccccc2)n1 + hydrogen atom ([H]) | 452

## N#Cc1nccc(C(F)(F)F)n1

C-C: [C]#N + FC(F)(F)c1ccn[c]n1 | 519
C-H: N#Cc1nc[c]c(C(F)(F)F)n1 + hydrogen atom ([H]) | 488
C-F: N#Cc1nccc([C](F)F)n1 + fluorine atom ([F]) | 488
C-H: N#Cc1n[c]cc(C(F)(F)F)n1 + hydrogen atom ([H]) | 455
C-C: N#Cc1n[c]ccn1 + F[C](F)F | 426

## N#Cc1nccc(CN)n1

C-C: [C]#N + NCc1ccn[c]n1 | 524
C-H: N#Cc1nc[c]c(CN)n1 + hydrogen atom ([H]) | 483
C-H: N#Cc1n[c]cc(CN)n1 + hydrogen atom ([H]) | 452
N-H: N#Cc1nccc(C[NH])n1 + hydrogen atom ([H]) | 418
C-C: N#Cc1n[c]ccn1 + [CH2]N | 396
C-N: [CH2]c1ccnc(C#N)n1 + amino radical ([NH2]) | 320
C-H: N#Cc1nccc([CH]N)n1 + hydrogen atom ([H]) | 310

## N#Cc1nccc(N)n1

C-C: [C]#N + Nc1ccn[c]n1 | 525
C-H: N#Cc1nc[c]c(N)n1 + hydrogen atom ([H]) | 480
C-N: N#Cc1n[c]ccn1 + amino radical ([NH2]) | 459
C-H: N#Cc1n[c]cc(N)n1 + hydrogen atom ([H]) | 454
N-H: N#Cc1nccc([NH])n1 + hydrogen atom ([H]) | 429